# Reaction enthalpies from bond strengths, calculated (gas phase, 298.15 K, bond dissociation enthalpies in kJ/mol, ±2 kJ/mol)

N#CC1=CCCC1c1ccco1 + [H][H] -> C#N + C1=CC(c2ccco2)CC1: ΔH 1.1 kJ/mol
  broken: C-C in N#CC1=CCCC1c1ccco1 573.1, H-H in [H][H] 435.4
  formed: C-H in C#N 528.3, C-H in C1=CC(c2ccco2)CC1 479.1